Calculated positions (Å), relaxed molecules. Atoms in the order of the SMILES, hydrogens last

Cc1ccc(CC(=O)NCB(O)O)cc1:

atom x y z
C1 1.990 1.076 4.172
C2 1.422 0.340 2.991
C3 0.043 0.219 2.816
C4 -0.485 -0.489 1.745
C5 0.356 -1.097 0.813
C6 -0.227 -1.838 -0.365
C7 -1.022 -0.902 -1.258
O8 -2.250 -0.950 -1.305
N9 -0.289 -0.025 -1.966
C10 -0.856 1.123 -2.681
B11 -1.849 0.783 -3.879
O12 -1.691 1.521 -5.016
O13 -2.832 -0.138 -3.803
C14 1.733 -0.973 0.980
C15 2.258 -0.263 2.055
H16 1.290 1.822 4.543
H17 2.920 1.579 3.911
H18 2.205 0.387 4.990
H19 -0.626 0.685 3.527
H20 -1.558 -0.568 1.622
H21 -0.914 -2.615 -0.038
H22 0.572 -2.304 -0.943
H23 0.688 0.018 -1.737
H24 -0.019 1.696 -3.072
H25 -1.376 1.770 -1.966
H26 -2.367 1.304 -5.663
H27 -2.850 -0.531 -2.911
H28 2.403 -1.443 0.271
H29 3.331 -0.182 2.168

CC/C(O)=C\C(=O)CCC(C)=O:

atom x y z
C1 -0.784 0.864 -3.220
C2 0.614 0.880 -2.598
C3 0.707 1.900 -1.514
O4 1.127 3.092 -1.996
C5 0.405 1.732 -0.209
C6 -0.065 0.481 0.382
O7 -0.366 -0.515 -0.260
C8 -0.176 0.478 1.895
C9 -0.637 -0.871 2.405
C10 0.404 -1.945 2.144
C11 -0.110 -3.334 1.895
O12 1.586 -1.683 2.153
H13 -1.519 0.557 -2.479
H14 -0.817 0.159 -4.049
H15 -1.053 1.849 -3.599
H16 1.357 1.140 -3.351
H17 0.838 -0.100 -2.189
H18 1.136 3.738 -1.283
H19 0.540 2.569 0.467
H20 0.802 0.728 2.309
H21 -0.864 1.274 2.193
H22 -1.580 -1.160 1.944
H23 -0.796 -0.837 3.486
H24 0.711 -4.043 1.883
H25 -0.842 -3.611 2.653
H26 -0.620 -3.339 0.931

C#CC[C@H](C#N)Oc1ccccc1:

atom x y z
C1 -2.355 -2.918 3.033
C2 -2.147 -1.829 2.565
C3 -1.861 -0.528 1.971
C4 -0.653 -0.588 1.037
C5 0.569 -0.964 1.780
N6 1.525 -1.249 2.364
O7 -0.532 0.693 0.469
C8 0.288 0.840 -0.624
C9 0.275 2.109 -1.200
C10 1.058 2.365 -2.314
C11 1.857 1.361 -2.860
C12 1.863 0.105 -2.275
C13 1.082 -0.169 -1.153
H14 -2.541 -3.873 3.456
H15 -1.670 0.215 2.745
H16 -2.708 -0.184 1.380
H17 -0.826 -1.341 0.265
H18 -0.351 2.873 -0.761
H19 1.045 3.350 -2.757
H20 2.468 1.563 -3.727
H21 2.485 -0.680 -2.684
H22 1.127 -1.151 -0.708

CS/C=N/OC(=O)CCc1ccccc1:

atom x y z
C1 -5.022 -1.098 0.900
S2 -4.304 -1.511 2.496
C3 -2.788 -0.693 2.367
N4 -2.476 -0.024 1.324
O5 -1.184 0.535 1.534
C6 -0.721 1.194 0.433
O7 -1.287 1.259 -0.618
C8 0.596 1.849 0.770
C9 1.494 1.983 -0.458
C10 2.033 0.652 -0.912
C11 1.392 -0.081 -1.911
C12 1.880 -1.325 -2.299
C13 3.014 -1.852 -1.693
C14 3.659 -1.130 -0.695
C15 3.170 0.112 -0.310
H16 -5.996 -1.578 0.875
H17 -5.128 -0.021 0.805
H18 -4.393 -1.473 0.099
H19 -2.127 -0.785 3.224
H20 1.087 1.287 1.562
H21 0.355 2.836 1.175
H22 2.324 2.645 -0.208
H23 0.926 2.450 -1.260
H24 0.504 0.324 -2.375
H25 1.375 -1.880 -3.076
H26 3.395 -2.818 -1.997
H27 4.545 -1.530 -0.221
H28 3.680 0.675 0.463